**Geometry of NCNCS, C2H8N2S (computed, isolated molecules, Å, at the energy minimum)**

Rotational constants (GHz): 10.650, 1.726, 1.584

13
C2H8N2S
N 1.7136 -0.9874 -1.0018
C 0.4813 -0.7159 -0.3064
N 0.3660 0.6639 0.1595
C -0.7813 0.9100 0.9854
S -2.4441 0.7503 0.2042
H 2.4962 -0.6342 -0.4676
H 1.7290 -0.5291 -1.9022
H -0.3440 -0.9999 -0.9672
H 0.4265 -1.3499 0.5803
H 0.3574 1.2907 -0.6364
H -0.7533 0.2494 1.8487
H -0.7627 1.9372 1.3408
H -2.4844 -0.5852 0.1627